Computed reaction energies (gas phase, 298.15 K, machine-learned potential, ±0.6 kcal/mol):

{"reaction": "NCNCF + ClCl -> NC(Cl)NCF + Cl", "type": "chlorination of a saturated carbon", "heat_of_reaction_kcal_per_mol": -31.9}
{"reaction": "NCNCF + ClCl -> NCNC(F)Cl + Cl", "type": "chlorination of a saturated carbon", "heat_of_reaction_kcal_per_mol": -29.1}
{"reaction": "C=C(C)C(O)(C#N)CO + ClCl -> C=C(C)C(O)(C#N)C(O)Cl + Cl", "type": "chlorination of a saturated carbon", "heat_of_reaction_kcal_per_mol": -29.3}
{"reaction": "C=C(C)C(O)(C#N)CO + O -> CC(CO)C(O)(C#N)CO", "type": "addition of water to the C=C bond", "heat_of_reaction_kcal_per_mol": -11.0}
{"reaction": "C=C(C)C(O)(C#N)CO + BrBr -> CC(Br)(CBr)C(O)(C#N)CO", "type": "addition of bromine to the C=C bond", "heat_of_reaction_kcal_per_mol": -24.8}
{"reaction": "C=C(C)C(O)(C#N)CO + C -> C=C(C)C(C)(O)C#N + CO", "type": "exchange of groups with methane", "heat_of_reaction_kcal_per_mol": 6.9}